# Acidities (calculated, gas phase, 298.15 K, machine-learned potential, ±0.5 kcal/mol)

## O=C(O)c1cnc(CO)cn1

ion formed             atom  deprotonation enthalpy (kcal/mol)
O=C([O-])c1cnc(CO)cn1  O     335.0
O=C(O)c1cnc(C[O-])cn1  O     354.1

## O=C(O)c1cnc(Cl)cn1

ion formed             atom  deprotonation enthalpy (kcal/mol)
O=C([O-])c1cnc(Cl)cn1  O     333.3

## O=C(O)c1cnc(F)cn1

ion formed            atom  deprotonation enthalpy (kcal/mol)
O=C([O-])c1cnc(F)cn1  O     334.4

## O=C(O)c1cnc(S)cn1

ion formed            atom  deprotonation enthalpy (kcal/mol)
O=C(O)c1cnc([S-])cn1  S     318.7
O=C([O-])c1cnc(S)cn1  O     336.6

## O=C(O)c1cnccn1

ion formed         atom  deprotonation enthalpy (kcal/mol)
O=C([O-])c1cnccn1  O     338.0

## O=Cc1cnc(CO)cn1

ion formed          atom  deprotonation enthalpy (kcal/mol)
O=Cc1cnc(C[O-])cn1  O     357.9